Enthalpies of isomers (computed, isolated molecules, 298.15 K):

**C15H15NO (±1.1 kJ/mol)**

isomer                               enthalpy above the lowest of these (kJ/mol)
Nc1ccc([C@@H]2O[C@H]2Cc2ccccc2)cc1   1
Nc1ccc([C@@H]2O[C@@H]2Cc2ccccc2)cc1  0

**C11H12O2 (±1 kJ/mol)**

isomer                 enthalpy above the lowest of these (kJ/mol)
O=C(O)C/C=C\Cc1ccccc1  5
O=C(O)C/C=C/Cc1ccccc1  0

**C3H8O2S3 (±1.5 kJ/mol)**

isomer           enthalpy above the lowest of these (kJ/mol)
C[S@@](=O)CSSCO  42
CS(=O)(=O)CSCS   17
CSSCS(C)(=O)=O   0

**C12H14O3 (±3 kJ/mol)**

isomer                          enthalpy above the lowest of these (kJ/mol)
O=C(OCc1ccccc1)[C@@H](O)C1CC1   153
C=C[C@@H](O)C(=O)OCCc1ccccc1    127
C=CCOC(=O)[C@@H](O)Cc1ccccc1    124
CC(=O)C[C@@H](OC(C)=O)c1ccccc1  42
CC(=O)C[C@@H](CC(=O)O)c1ccccc1  14
CC(C)CC(=O)c1cccc(C(=O)O)c1     0

**C11H9BrO (±1 kJ/mol)**

isomer                     enthalpy above the lowest of these (kJ/mol)
C=C/C=C(\C(=O)Br)c1ccccc1  6
C=C/C=C(/C(=O)Br)c1ccccc1  0

**C8H15N3OSSi (±3 kJ/mol)**

isomer                           enthalpy above the lowest of these (kJ/mol)
Cc1csc([Si@@](C)(CN)C/C=N\O)n1   176
CC(=O)Nc1c([Si](C)(C)C)n[nH]c1S  0